## Conformers, calculated (gas phase, atoms numbered as in the SMILES, hydrogens last, ±0.4 kJ/mol)

### FC(F)(F)Oc1cccc(Cc2ccncc2)c1

conformer,shape,energy above the lowest (kJ/mol)
1,F1-C2-O5-C6 -179°; C2-O5-C6-C7 -88°; C9-C10-C11-C12 117°; C10-C11-C12-C13 -62°,0.00
2,F1-C2-O5-C6 -58°; C2-O5-C6-C7 175°; C9-C10-C11-C12 -129°; C10-C11-C12-C13 -122°,0.85
3,F1-C2-O5-C6 61°; C2-O5-C6-C7 180°; C9-C10-C11-C12 -113°; C10-C11-C12-C13 -115°,1.02
4,F1-C2-O5-C6 64°; C2-O5-C6-C7 173°; C9-C10-C11-C12 -70°; C10-C11-C12-C13 136°,1.35
5,F1-C2-O5-C6 -61°; C2-O5-C6-C7 -179°; C9-C10-C11-C12 -54°; C10-C11-C12-C13 121°,1.48

### FC(F)(F)c1ccc(Cc2cccc(Br)c2)cc1

conformer,shape,energy above the lowest (kJ/mol)
1,F1-C2-C5-C6 169°; C7-C8-C9-C10 -58°; C8-C9-C10-C11 -58°,0.00
2,F1-C2-C5-C6 -59°; C7-C8-C9-C10 -50°; C8-C9-C10-C11 126°,0.26
3,F1-C2-C5-C6 4°; C7-C8-C9-C10 -61°; C8-C9-C10-C11 -61°,0.37
4,F1-C2-C5-C6 151°; C7-C8-C9-C10 67°; C8-C9-C10-C11 -110°,0.64
5,F1-C2-C5-C6 -128°; C7-C8-C9-C10 -95°; C8-C9-C10-C11 8°,1.46